## Heats of reaction (calculated, isolated molecules, 298.15 K, ±0.02 to 0.05 eV)

reaction	type	reaction enthalpy (eV)	Gibbs energy of reaction (eV)
CC(C)(CNC(=O)c1nnns1)c1cnccn1 + ClCl -> CC(C)(CNC(=O)c1nnns1)c1nccnc1Cl + Cl	chlorination of the aromatic ring	-1.177	-1.138
CC(C)(CNC(=O)c1nnns1)c1cnccn1 + O -> CC(C)(CN)c1cnccn1 + O=C(O)c1nnns1	hydrolysis of the C(=O)-N bond	0.673	0.575
CC(C)(CNC(=O)c1nnns1)c1cnccn1 + O[N+](=O)[O-] -> CC(C)(CNC(=O)c1nnns1)c1nccnc1[N+](=O)[O-] + O	nitration of the aromatic ring with nitric acid	-0.951	-0.877
CC(C)(CNC(=O)c1nnns1)c1cnccn1 + O[N+](=O)[O-] -> CC(C)(CNC(=O)c1nnns1)c1cncc([N+](=O)[O-])n1 + O	nitration of the aromatic ring with nitric acid	-1.153	-1.077
CC(C)(CNC(=O)c1nnns1)c1cnccn1 + ClCl -> CC(C)(CNC(=O)c1nnns1)c1cnc(Cl)cn1 + Cl	chlorination of the aromatic ring	-1.277	-1.248
CC(C)(CNC(=O)c1nnns1)c1cnccn1 + ClCl -> CC(CCl)(CNC(=O)c1nnns1)c1cnccn1 + Cl	chlorination of a saturated carbon	-1.126	-1.094
CC(C)(CNC(=O)c1nnns1)c1cnccn1 + ClCl -> CC(C)(c1cnccn1)C(Cl)NC(=O)c1nnns1 + Cl	chlorination of a saturated carbon	-1.295	-1.255
OC1COC(Br)C1 + ClCl -> OC1CC(Br)OC1Cl + Cl	chlorination of a saturated carbon	-1.351	-1.324
OC1COC(Br)C1 + Cl -> OC1COC(Cl)C1 + Br	exchange of bromine for chlorine	0.072	0.068
OC1COC(Br)C1 + ClCl -> OC1COC(Br)C1Cl + Cl	chlorination of a saturated carbon	-1.213	-1.195
OC1COC(Br)C1 -> BrC1C=CCO1 + O	loss of water	0.453	-0.049
OC1COC(Br)C1 -> OC1C=COC1 + Br	loss of hydrogen bromide	0.732	0.256
OC1COC(Br)C1 -> O=C1COC(Br)C1 + [H][H]	loss of hydrogen from the alcohol	0.721	0.333
OC1COC(Br)C1 -> BrC1CC=CO1 + O	loss of water	0.422	-0.073
OC1COC(Br)C1 + N -> NC1CC(O)CO1 + Br	exchange of bromine for amino	0.045	0.082